Effects of one substituent, computed (isolated molecules, 298.15 K, ±0.6 kcal/mol)

Bond dissociation enthalpy

| substituent | molecule | product | bond dissociation enthalpy (kcal/mol) |
| --- | --- | --- | --- |
| methyl | Cc1cccc(Cc2ccccc2)c1 | Cc1c[c]ccc1 + [CH2]c1ccccc1 | 90.4 |
| tert-butyl | CC(C)(C)c1cccc(Cc2ccccc2)c1 | CC(C)(C)c1c[c]ccc1 + [CH2]c1ccccc1 | 90.6 |
| aminomethyl | NCc1cccc(Cc2ccccc2)c1 | NCc1c[c]ccc1 + [CH2]c1ccccc1 | 90.6 |
| isopropenyl | C=C(C)c1cccc(Cc2ccccc2)c1 | C=C(C)c1c[c]ccc1 + [CH2]c1ccccc1 | 90.7 |
| acetamido | CC(=O)Nc1cccc(Cc2ccccc2)c1 | CC(=O)Nc1c[c]ccc1 + [CH2]c1ccccc1 | 90.8 |
| fluoro | Fc1cccc(Cc2ccccc2)c1 | Fc1c[c]ccc1 + [CH2]c1ccccc1 | 90.9 |
| ethynyl | C#Cc1cccc(Cc2ccccc2)c1 | C#Cc1c[c]ccc1 + [CH2]c1ccccc1 | 90.9 |
| methylthio | CSc1cccc(Cc2ccccc2)c1 | CSc1c[c]ccc1 + [CH2]c1ccccc1 | 90.9 |
| cyanomethyl | N#CCc1cccc(Cc2ccccc2)c1 | N#CCc1c[c]ccc1 + [CH2]c1ccccc1 | 91.1 |
| methylsulfonyloxy | CS(=O)(=O)Oc1cccc(Cc2ccccc2)c1 | CS(=O)(=O)Oc1c[c]ccc1 + [CH2]c1ccccc1 | 92.1 |

| substituent | molecule | product | bond dissociation enthalpy (kcal/mol) |
| --- | --- | --- | --- |
| dimethylamino | C#Cc1c[nH]c(N(C)C)n1 | C#CC1=C[N]C(N(C)C)=N1 + [H] | 74.9 |
| amino | C#Cc1c[nH]c(N)n1 | C#CC1=C[N]C(N)=N1 + [H] | 78.7 |
| methylthio | C#Cc1c[nH]c(SC)n1 | C#CC1=C[N]C(SC)=N1 + [H] | 84.6 |
| methoxy | C#Cc1c[nH]c(OC)n1 | C#CC1=C[N]C(OC)=N1 + [H] | 85.2 |
| mercapto | C#Cc1c[nH]c(S)n1 | C#CC1=C[N]C(S)=N1 + [H] | 85.3 |
| hydroxy | C#Cc1c[nH]c(O)n1 | C#CC1=C[N]C(O)=N1 + [H] | 85.6 |
| phenyl | C#Cc1c[nH]c(-c2ccccc2)n1 | C#CC1=C[N]C(c2ccccc2)=N1 + [H] | 86.9 |
| vinyl | C#Cc1c[nH]c(C=C)n1 | C#CC1=C[N]C(C=C)=N1 + [H] | 87.5 |
| fluoro | C#Cc1c[nH]c(F)n1 | C#CC1=C[N]C(F)=N1 + [H] | 87.5 |
| acetamido | C#Cc1c[nH]c(NC(C)=O)n1 | C#CC1=C[N]C(NC(C)=O)=N1 + [H] | 88.2 |
| cyclopropyl | C#Cc1c[nH]c(C2CC2)n1 | C#CC1=C[N]C(C2CC2)=N1 + [H] | 88.4 |
| chloro | C#Cc1c[nH]c(Cl)n1 | C#CC1=C[N]C(Cl)=N1 + [H] | 89.9 |
| bromo | C#Cc1c[nH]c(Br)n1 | C#CC1=C[N]C(Br)=N1 + [H] | 90.5 |
| tert-butyl | C#Cc1c[nH]c(C(C)(C)C)n1 | C#CC1=C[N]C(C(C)(C)C)=N1 + [H] | 90.6 |
| ethyl | C#Cc1c[nH]c(CC)n1 | C#CC1=C[N]C(CC)=N1 + [H] | 90.7 |
| methyl | C#Cc1c[nH]c(C)n1 | C#CC1=C[N]C(C)=N1 + [H] | 90.8 |
| isopropyl | C#Cc1c[nH]c(C(C)C)n1 | C#CC1=C[N]C(C(C)C)=N1 + [H] | 90.9 |
| hydroxymethyl | C#Cc1c[nH]c(CO)n1 | C#CC1=C[N]C(CO)=N1 + [H] | 91.1 |
| ethynyl | C#Cc1c[nH]c(C#C)n1 | C#CC1=C[N]C(C#C)=N1 + [H] | 91.4 |
| acetoxy | C#Cc1c[nH]c(OC(C)=O)n1 | C#CC1=C[N]C(OC(C)=O)=N1 + [H] | 91.6 |
| benzyl | C#Cc1c[nH]c(Cc2ccccc2)n1 | C#CC1=C[N]C(Cc2ccccc2)=N1 + [H] | 92.2 |
| aminomethyl | C#Cc1c[nH]c(CN)n1 | C#CC1=C[N]C(CN)=N1 + [H] | 92.9 |
| H | C#Cc1c[nH]cn1 | C#CC1=C[N]C=N1 + [H] | 93.6 |
| cyano | C#Cc1c[nH]c(C#N)n1 | C#CC1=C[N]C(C#N)=N1 + [H] | 93.7 |
| trifluoromethyl | C#Cc1c[nH]c(C(F)(F)F)n1 | C#CC1=C[N]C(C(F)(F)F)=N1 + [H] | 95.3 |
| methylsulfonyl | C#Cc1c[nH]c(S(C)(=O)=O)n1 | C#CC1=C[N]C(S(C)(=O)=O)=N1 + [H] | 96.3 |
| nitro | C#Cc1c[nH]c([N+](=O)[O-])n1 | C#CC1=C[N]C([N+](=O)[O-])=N1 + [H] | 97.9 |
| formyl | C#Cc1c[nH]c(C=O)n1 | C#CC1=C[N]C(C=O)=N1 + [H] | 99.1 |
| methoxycarbonyl | C#Cc1c[nH]c(C(=O)OC)n1 | C#CC1=C[N]C(C(=O)OC)=N1 + [H] | 99.1 |
| acetyl | C#Cc1c[nH]c(C(C)=O)n1 | C#CC1=C[N]C(C(C)=O)=N1 + [H] | 99.9 |
| carboxy | C#Cc1c[nH]c(C(=O)O)n1 | C#CC1=C[N]C(C(=O)O)=N1 + [H] | 100.2 |
| carbamoyl | C#Cc1c[nH]c(C(N)=O)n1 | C#CC1=C[N]C(C(N)=O)=N1 + [H] | 100.3 |

Esterification with methanol with CO

| substituent | molecule | product | reaction enthalpy (kcal/mol) |
| --- | --- | --- | --- |
| dimethylphosphino | CP(C)N(CO)C(=O)O | COC(=O)N(CO)P(C)C + O | -4.8 |
| difluoromethyl | O=C(O)N(CO)C(F)F | COC(=O)N(CO)C(F)F + O | -4.8 |
| 4-fluorophenyl | O=C(O)N(CO)c1ccc(F)cc1 | COC(=O)N(CO)c1ccc(F)cc1 + O | -4.6 |
| 2-oxopropyl | CC(=O)CN(CO)C(=O)O | COC(=O)N(CO)CC(C)=O + O | -4.5 |
| phenyl | O=C(O)N(CO)c1ccccc1 | COC(=O)N(CO)c1ccccc1 + O | -4.5 |
| 4-aminophenyl | Nc1ccc(N(CO)C(=O)O)cc1 | COC(=O)N(CO)c1ccc(N)cc1 + O | -4.4 |
| H | O=C(O)NCO | COC(=O)NCO + O | -4.4 |
| methoxymethyl | COCN(CO)C(=O)O | COCN(CO)C(=O)OC + O | -4.3 |
| nitro | O=C(O)N(CO)[N+](=O)[O-] | COC(=O)N(CO)[N+](=O)[O-] + O | -2.0 |